## Acidities of C#CCC(C=C)OC#N, calculated (gas phase, 298.15 K, machine-learned potential, ±0.5 kcal/mol)

ion formed,atom,deprotonation enthalpy (kcal/mol)
[C-]#CCC(C=C)OC#N,C,366.8